**Bond dissociation enthalpies (calculated, isolated molecules, 298.15 K, ±2 kJ/mol)**

**CC(=O)NCOC(=O)CC(C)(C)C**

{"bond": "C-C", "radicals_formed": "methyl radical, [CH3] + CC(C)(C)CC(=O)OCN[C]=O", "bond_dissociation_enthalpy_kj_per_mol": 373.3}
{"bond": "C-N", "radicals_formed": "acetyl radical, C[C]=O + CC(C)(C)CC(=O)OC[NH]", "bond_dissociation_enthalpy_kj_per_mol": 414.8}
{"bond": "C-N", "radicals_formed": "CC([NH])=O + [CH2]OC(=O)CC(C)(C)C", "bond_dissociation_enthalpy_kj_per_mol": 415.6}
{"bond": "C-O", "radicals_formed": "[CH2]NC(C)=O + CC(C)(C)CC([O])=O", "bond_dissociation_enthalpy_kj_per_mol": 361.2}
{"bond": "C-O", "radicals_formed": "CC(=O)NC[O] + CC(C)(C)C[C]=O", "bond_dissociation_enthalpy_kj_per_mol": 421.7}
{"bond": "C-C", "radicals_formed": "CC(=O)NCO[C]=O + [CH2]C(C)(C)C", "bond_dissociation_enthalpy_kj_per_mol": 396.9}
{"bond": "C-C", "radicals_formed": "[CH2]C(=O)OCNC(C)=O + tert-butyl radical, C[C](C)C", "bond_dissociation_enthalpy_kj_per_mol": 348.9}
{"bond": "C-C", "radicals_formed": "C[C](C)CC(=O)OCNC(C)=O + methyl radical, [CH3]", "bond_dissociation_enthalpy_kj_per_mol": 363.0}
{"bond": "C-H", "radicals_formed": "[CH2]C(=O)NCOC(=O)CC(C)(C)C + hydrogen atom, [H]", "bond_dissociation_enthalpy_kj_per_mol": 411.6}
{"bond": "N-H", "radicals_formed": "CC(=O)[N]COC(=O)CC(C)(C)C + hydrogen atom, [H]", "bond_dissociation_enthalpy_kj_per_mol": 468.4}
{"bond": "C-H", "radicals_formed": "CC(=O)N[CH]OC(=O)CC(C)(C)C + hydrogen atom, [H]", "bond_dissociation_enthalpy_kj_per_mol": 411.4}
{"bond": "C-H", "radicals_formed": "CC(=O)NCOC(=O)[CH]C(C)(C)C + hydrogen atom, [H]", "bond_dissociation_enthalpy_kj_per_mol": 409.1}
{"bond": "C-H", "radicals_formed": "[CH2]C(C)(C)CC(=O)OCNC(C)=O + hydrogen atom, [H]", "bond_dissociation_enthalpy_kj_per_mol": 430.4}

**NC1CCCC(C(=O)O)C1**

{"bond": "C-N", "radicals_formed": "amino radical, [NH2] + O=C(O)C1C[CH]CCC1", "bond_dissociation_enthalpy_kj_per_mol": 362.7}
{"bond": "C-C", "radicals_formed": "NC1C[CH]CCC1 + O=[C]O", "bond_dissociation_enthalpy_kj_per_mol": 384.1}
{"bond": "C-O", "radicals_formed": "NC1CCCC([C]=O)C1 + hydroxyl radical, [OH]", "bond_dissociation_enthalpy_kj_per_mol": 456.4}
{"bond": "N-H", "radicals_formed": "[NH]C1CCCC(C(=O)O)C1 + hydrogen atom, [H]", "bond_dissociation_enthalpy_kj_per_mol": 421.7}
{"bond": "C-H", "radicals_formed": "N[C]1CCCC(C(=O)O)C1 + hydrogen atom, [H]", "bond_dissociation_enthalpy_kj_per_mol": 381.2}
{"bond": "C-H", "radicals_formed": "NC1[CH]CCC(C(=O)O)C1 + hydrogen atom, [H]", "bond_dissociation_enthalpy_kj_per_mol": 417.7}
{"bond": "C-H", "radicals_formed": "NC1C[CH]CC(C(=O)O)C1 + hydrogen atom, [H]", "bond_dissociation_enthalpy_kj_per_mol": 414.4}
{"bond": "C-H", "radicals_formed": "NC1CC[CH]C(C(=O)O)C1 + hydrogen atom, [H]", "bond_dissociation_enthalpy_kj_per_mol": 417.8}
{"bond": "C-H", "radicals_formed": "NC1CCC[C](C(=O)O)C1 + hydrogen atom, [H]", "bond_dissociation_enthalpy_kj_per_mol": 378.7}
{"bond": "O-H", "radicals_formed": "NC1CCCC(C([O])=O)C1 + hydrogen atom, [H]", "bond_dissociation_enthalpy_kj_per_mol": 457.5}
{"bond": "C-H", "radicals_formed": "NC1[CH]C(C(=O)O)CCC1 + hydrogen atom, [H]", "bond_dissociation_enthalpy_kj_per_mol": 420.1}

**CO[SiH3]**

{"bond": "C-O", "radicals_formed": "methyl radical, [CH3] + [O][SiH3]", "bond_dissociation_enthalpy_kj_per_mol": 393.2}
{"bond": "O-Si", "radicals_formed": "methoxy radical, C[O] + [SiH3]", "bond_dissociation_enthalpy_kj_per_mol": 467.5}
{"bond": "C-H", "radicals_formed": "[CH2]O[SiH3] + hydrogen atom, [H]", "bond_dissociation_enthalpy_kj_per_mol": 405.1}
{"bond": "Si-H", "radicals_formed": "CO[SiH2] + hydrogen atom, [H]", "bond_dissociation_enthalpy_kj_per_mol": 387.9}

**CSC(O)C(=O)OCOC(C)=O**

{"bond": "C-S", "radicals_formed": "methyl radical, [CH3] + CC(=O)OCOC(=O)C(O)[S]", "bond_dissociation_enthalpy_kj_per_mol": 320.4}
{"bond": "C-S", "radicals_formed": "C[S] + CC(=O)OCOC(=O)[CH]O", "bond_dissociation_enthalpy_kj_per_mol": 249.1}
{"bond": "C-O", "radicals_formed": "CS[CH]C(=O)OCOC(C)=O + hydroxyl radical, [OH]", "bond_dissociation_enthalpy_kj_per_mol": 343.4}
{"bond": "C-C", "radicals_formed": "CS[CH]O + CC(=O)OCO[C]=O", "bond_dissociation_enthalpy_kj_per_mol": 362.6}
{"bond": "C-O", "radicals_formed": "CSC(O)[C]=O + CC(=O)OC[O]", "bond_dissociation_enthalpy_kj_per_mol": 411.7}
{"bond": "C-O", "radicals_formed": "CSC(O)C([O])=O + [CH2]OC(C)=O", "bond_dissociation_enthalpy_kj_per_mol": 366.8}
{"bond": "C-O", "radicals_formed": "[CH2]OC(=O)C(O)SC + CC([O])=O", "bond_dissociation_enthalpy_kj_per_mol": 379.7}
{"bond": "C-O", "radicals_formed": "CSC(O)C(=O)OC[O] + acetyl radical, C[C]=O", "bond_dissociation_enthalpy_kj_per_mol": 411.2}
{"bond": "C-C", "radicals_formed": "CSC(O)C(=O)OCO[C]=O + methyl radical, [CH3]", "bond_dissociation_enthalpy_kj_per_mol": 404.4}
{"bond": "C-H", "radicals_formed": "[CH2]SC(O)C(=O)OCOC(C)=O + hydrogen atom, [H]", "bond_dissociation_enthalpy_kj_per_mol": 401.4}
{"bond": "C-H", "radicals_formed": "CS[C](O)C(=O)OCOC(C)=O + hydrogen atom, [H]", "bond_dissociation_enthalpy_kj_per_mol": 354.0}
{"bond": "O-H", "radicals_formed": "CSC([O])C(=O)OCOC(C)=O + hydrogen atom, [H]", "bond_dissociation_enthalpy_kj_per_mol": 441.7}
{"bond": "C-H", "radicals_formed": "CSC(O)C(=O)O[CH]OC(C)=O + hydrogen atom, [H]", "bond_dissociation_enthalpy_kj_per_mol": 432.7}
{"bond": "C-H", "radicals_formed": "[CH2]C(=O)OCOC(=O)C(O)SC + hydrogen atom, [H]", "bond_dissociation_enthalpy_kj_per_mol": 412.9}

**Nc1ccccc1C1CC1**

{"bond": "C-N", "radicals_formed": "amino radical, [NH2] + [c]1ccccc1C1CC1", "bond_dissociation_enthalpy_kj_per_mol": 435.1}
{"bond": "C-C", "radicals_formed": "Nc1[c]cccc1 + [CH]1CC1", "bond_dissociation_enthalpy_kj_per_mol": 475.3}
{"bond": "N-H", "radicals_formed": "[NH]c1ccccc1C1CC1 + hydrogen atom, [H]", "bond_dissociation_enthalpy_kj_per_mol": 378.9}
{"bond": "C-H", "radicals_formed": "Nc1[c]cccc1C1CC1 + hydrogen atom, [H]", "bond_dissociation_enthalpy_kj_per_mol": 472.6}
{"bond": "C-H", "radicals_formed": "Nc1c[c]ccc1C1CC1 + hydrogen atom, [H]", "bond_dissociation_enthalpy_kj_per_mol": 470.9}
{"bond": "C-H", "radicals_formed": "Nc1cc[c]cc1C1CC1 + hydrogen atom, [H]", "bond_dissociation_enthalpy_kj_per_mol": 474.6}
{"bond": "C-H", "radicals_formed": "Nc1ccc[c]c1C1CC1 + hydrogen atom, [H]", "bond_dissociation_enthalpy_kj_per_mol": 470.3}
{"bond": "C-H", "radicals_formed": "Nc1ccccc1[C]1CC1 + hydrogen atom, [H]", "bond_dissociation_enthalpy_kj_per_mol": 405.2}
{"bond": "C-H", "radicals_formed": "Nc1ccccc1C1[CH]C1 + hydrogen atom, [H]", "bond_dissociation_enthalpy_kj_per_mol": 455.2}

**CSc1cccc(CN)n1**

{"bond": "C-S", "radicals_formed": "methyl radical, [CH3] + NCc1cccc([S])n1", "bond_dissociation_enthalpy_kj_per_mol": 308.3}
{"bond": "C-S", "radicals_formed": "C[S] + NCc1ccc[c]n1", "bond_dissociation_enthalpy_kj_per_mol": 352.9}
{"bond": "C-C", "radicals_formed": "CSc1ccc[c]n1 + [CH2]N", "bond_dissociation_enthalpy_kj_per_mol": 388.1}
{"bond": "C-N", "radicals_formed": "[CH2]c1cccc(SC)n1 + amino radical, [NH2]", "bond_dissociation_enthalpy_kj_per_mol": 311.5}
{"bond": "C-H", "radicals_formed": "[CH2]Sc1cccc(CN)n1 + hydrogen atom, [H]", "bond_dissociation_enthalpy_kj_per_mol": 395.8}
{"bond": "C-H", "radicals_formed": "CSc1[c]ccc(CN)n1 + hydrogen atom, [H]", "bond_dissociation_enthalpy_kj_per_mol": 476.7}
{"bond": "C-H", "radicals_formed": "CSc1c[c]cc(CN)n1 + hydrogen atom, [H]", "bond_dissociation_enthalpy_kj_per_mol": 468.3}
{"bond": "C-H", "radicals_formed": "CSc1cc[c]c(CN)n1 + hydrogen atom, [H]", "bond_dissociation_enthalpy_kj_per_mol": 476.1}
{"bond": "C-H", "radicals_formed": "CSc1cccc([CH]N)n1 + hydrogen atom, [H]", "bond_dissociation_enthalpy_kj_per_mol": 321.0}
{"bond": "N-H", "radicals_formed": "CSc1cccc(C[NH])n1 + hydrogen atom, [H]", "bond_dissociation_enthalpy_kj_per_mol": 418.9}

**NC(=O)c1cccc(C(=O)NCF)c1**

{"bond": "C-N", "radicals_formed": "amino radical, [NH2] + O=[C]c1cccc(C(=O)NCF)c1", "bond_dissociation_enthalpy_kj_per_mol": 413.8}
{"bond": "C-C", "radicals_formed": "N[C]=O + O=C(NCF)c1c[c]ccc1", "bond_dissociation_enthalpy_kj_per_mol": 422.6}
{"bond": "C-C", "radicals_formed": "NC(=O)c1c[c]ccc1 + O=[C]NCF", "bond_dissociation_enthalpy_kj_per_mol": 426.6}
{"bond": "C-N", "radicals_formed": "NC(=O)c1cccc([C]=O)c1 + [NH]CF", "bond_dissociation_enthalpy_kj_per_mol": 399.1}
{"bond": "C-N", "radicals_formed": "[NH]C(=O)c1cccc(C(N)=O)c1 + [CH2]F", "bond_dissociation_enthalpy_kj_per_mol": 416.1}
{"bond": "C-F", "radicals_formed": "[CH2]NC(=O)c1cccc(C(N)=O)c1 + fluorine atom, [F]", "bond_dissociation_enthalpy_kj_per_mol": 452.7}
{"bond": "N-H", "radicals_formed": "[NH]C(=O)c1cccc(C(=O)NCF)c1 + hydrogen atom, [H]", "bond_dissociation_enthalpy_kj_per_mol": 463.8}
{"bond": "C-H", "radicals_formed": "NC(=O)c1[c]ccc(C(=O)NCF)c1 + hydrogen atom, [H]", "bond_dissociation_enthalpy_kj_per_mol": 471.5}
{"bond": "C-H", "radicals_formed": "NC(=O)c1c[c]cc(C(=O)NCF)c1 + hydrogen atom, [H]", "bond_dissociation_enthalpy_kj_per_mol": 473.9}
{"bond": "C-H", "radicals_formed": "NC(=O)c1cc[c]c(C(=O)NCF)c1 + hydrogen atom, [H]", "bond_dissociation_enthalpy_kj_per_mol": 464.0}
{"bond": "N-H", "radicals_formed": "NC(=O)c1cccc(C(=O)[N]CF)c1 + hydrogen atom, [H]", "bond_dissociation_enthalpy_kj_per_mol": 452.5}
{"bond": "C-H", "radicals_formed": "NC(=O)c1cccc(C(=O)N[CH]F)c1 + hydrogen atom, [H]", "bond_dissociation_enthalpy_kj_per_mol": 412.3}
{"bond": "C-H", "radicals_formed": "NC(=O)c1[c]c(C(=O)NCF)ccc1 + hydrogen atom, [H]", "bond_dissociation_enthalpy_kj_per_mol": 466.9}

**O=[N+]([O-])c1ccc(N2C=CNC=C2)cc1**

{"bond": "C-N", "radicals_formed": "O=[N+]([O-])c1cc[c]cc1 + C1=CNC=C[N]1", "bond_dissociation_enthalpy_kj_per_mol": 281.2}
{"bond": "C-H", "radicals_formed": "O=[N+]([O-])c1[c]cc(N2C=CNC=C2)cc1 + hydrogen atom, [H]", "bond_dissociation_enthalpy_kj_per_mol": 481.8}
{"bond": "C-H", "radicals_formed": "O=[N+]([O-])c1c[c]c(N2C=CNC=C2)cc1 + hydrogen atom, [H]", "bond_dissociation_enthalpy_kj_per_mol": 470.4}
{"bond": "C-H", "radicals_formed": "O=[N+]([O-])c1ccc(N2[C]=CNC=C2)cc1 + hydrogen atom, [H]", "bond_dissociation_enthalpy_kj_per_mol": 424.2}
{"bond": "C-H", "radicals_formed": "O=[N+]([O-])c1ccc(N2C=[C]NC=C2)cc1 + hydrogen atom, [H]", "bond_dissociation_enthalpy_kj_per_mol": 430.5}
{"bond": "N-H", "radicals_formed": "O=[N+]([O-])c1ccc(N2C=C[N]C=C2)cc1 + hydrogen atom, [H]", "bond_dissociation_enthalpy_kj_per_mol": 272.1}
{"bond": "C-N", "radicals_formed": "O=[N+][O-] + [c]1ccc(N2C=CNC=C2)cc1", "bond_dissociation_enthalpy_kj_per_mol": 325.2}